## Isomers (calculated, gas phase, 298.15 K)

### C8H9BO5 (±1 kJ/mol)

isomer                      enthalpy above the lowest of these (kJ/mol)
O=C(/C=C(\O)B(O)O)Cc1ccco1  0
O=C(/C=C(/O)B(O)O)Cc1ccco1  8

### C7H11F3O2 (±0.9 kJ/mol)

isomer                          enthalpy above the lowest of these (kJ/mol)
OO[C@@H]1CCC[C@@H](C(F)(F)F)C1  0
OO[C@@H]1CCC[C@H](C(F)(F)F)C1   2

### C5H12N2OSi (±0.8 kJ/mol)

isomer                  enthalpy above the lowest of these (kJ/mol)
CN(/C=C/[SiH3])CC(N)=O  0
CN(/C=C\[SiH3])CC(N)=O  16

### C16H29F2NS (±1.3 kJ/mol)

isomer                                              enthalpy above the lowest of these (kJ/mol)
CCN1CCC[C@@H](C(F)F)[C@H]([C@@](S)(CC)C2(C)CC2)C1   0
CCN1CCC[C@@H](C(F)F)[C@H]([C@](S)(CC)C2(C)CC2)C1    8
CCN1CCC[C@@H](C(F)F)[C@@H]([C@](S)(CC)C2(C)CC2)C1   25
CCN1CCC[C@@H](C(F)F)[C@@H]([C@@](S)(CC)C2(C)CC2)C1  28

### C6H13NS (±0.8 kJ/mol)

isomer                 enthalpy above the lowest of these (kJ/mol)
N[C@H]1CC[C@H](S)CC1   0
N[C@H]1CC[C@@H](S)CC1  3

### C13H21N3O (±1.1 kJ/mol)

isomer                                        enthalpy above the lowest of these (kJ/mol)
Cc1n[nH]c(CCC[C@@H]2C[C@H](C)C[C@H]2C=O)n1    0
Cc1n[nH]c(CCC[C@@H]2C[C@@H](C)C[C@H]2C=O)n1   5
Cc1n[nH]c(CCC[C@@H]2C[C@@H](C)C[C@@H]2C=O)n1  13
Cc1n[nH]c(CCC[C@@H]2C[C@H](C)C[C@@H]2C=O)n1   15

### C16H13Cl (±1.1 kJ/mol)

isomer                          enthalpy above the lowest of these (kJ/mol)
C=C(/C=C/c1ccc(Cl)cc1)c1ccccc1  0
C=C(/C=C\c1ccc(Cl)cc1)c1ccccc1  12

### C7H12N8O (±3 kJ/mol)

isomer                              enthalpy above the lowest of these (kJ/mol)
CN(C)[C@@H](Cc1nnn[nH]1)c1noc(N)n1  0
CC(C)(C)N[C@@H](c1nn[nH]n1)c1nnon1  162